Calculated positions (Å), molecules relaxed and distorted. Atoms in the order of the SMILES, hydrogens last

C=CC/C=C/OCC(=C)C(C)=O

25.8 kJ/mol higher:
atom x y z
C1 -1.219 -3.664 -3.271
C2 -1.173 -2.289 -3.238
C3 0.187 -1.609 -3.016
C4 0.237 -0.781 -1.758
C5 -0.674 -0.878 -0.789
O6 -0.715 -0.188 0.383
C7 0.351 0.707 0.605
C8 0.171 1.371 1.936
C9 -0.865 1.127 2.743
C10 1.249 2.333 2.290
C11 1.187 3.068 3.604
O12 2.168 2.512 1.511
H13 -0.356 -4.305 -3.145
H14 -2.173 -4.142 -3.438
H15 -1.989 -1.724 -3.352
H16 1.011 -2.326 -3.019
H17 0.357 -0.944 -3.867
H18 1.069 -0.095 -1.666
H19 -1.511 -1.560 -0.852
H20 0.388 1.464 -0.184
H21 1.307 0.177 0.581
H22 -0.962 1.624 3.696
H23 -1.631 0.423 2.457
H24 0.277 3.663 3.668
H25 1.184 2.366 4.436
H26 2.053 3.718 3.677

Relaxed:
atom x y z
C1 -1.219 -3.664 -3.271
C2 -1.103 -2.338 -3.228
C3 0.187 -1.609 -3.016
C4 0.237 -0.781 -1.758
C5 -0.674 -0.878 -0.789
O6 -0.715 -0.188 0.383
C7 0.351 0.707 0.605
C8 0.171 1.371 1.936
C9 -0.865 1.127 2.743
C10 1.249 2.333 2.290
C11 1.187 3.068 3.604
O12 2.168 2.512 1.511
H13 -0.356 -4.305 -3.145
H14 -2.173 -4.142 -3.438
H15 -1.989 -1.724 -3.352
H16 1.011 -2.326 -3.019
H17 0.357 -0.944 -3.867
H18 1.069 -0.095 -1.666
H19 -1.511 -1.560 -0.852
H20 0.388 1.464 -0.184
H21 1.307 0.177 0.581
H22 -0.962 1.624 3.696
H23 -1.631 0.423 2.457
H24 0.277 3.663 3.668
H25 1.184 2.366 4.436
H26 2.053 3.718 3.677

C#C/C=C\[C@@H](O)c1ccc(OC)cc1

36.1 kJ/mol higher:
atom x y z
C1 -3.528 -0.570 -3.263
C2 -2.442 -1.077 -3.114
C3 -1.151 -1.671 -2.979
C4 -0.543 -1.886 -1.804
C5 -1.122 -1.548 -0.463
O6 -1.087 -2.690 0.386
C7 -0.323 -0.446 0.186
C8 -0.473 0.865 -0.275
C9 0.273 1.896 0.263
C10 1.192 1.633 1.283
O11 1.881 2.710 1.746
C12 2.831 2.470 2.765
C13 1.349 0.335 1.754
C14 0.589 -0.697 1.198
H15 -4.485 -0.126 -3.391
H16 -0.649 -1.942 -3.899
H17 0.447 -2.325 -1.788
H18 -2.152 -1.205 -0.594
H19 -1.576 -3.391 -0.052
H20 -1.098 1.051 -0.972
H21 0.161 2.912 -0.085
H22 3.281 3.432 2.988
H23 3.604 1.776 2.429
H24 2.356 2.073 3.664
H25 2.048 0.107 2.543
H26 0.705 -1.706 1.570

Relaxed:
atom x y z
C1 -3.528 -0.570 -3.263
C2 -2.442 -1.077 -3.114
C3 -1.151 -1.671 -2.979
C4 -0.543 -1.886 -1.804
C5 -1.122 -1.548 -0.463
O6 -1.087 -2.690 0.386
C7 -0.323 -0.446 0.186
C8 -0.473 0.865 -0.275
C9 0.273 1.896 0.263
C10 1.192 1.633 1.283
O11 1.881 2.710 1.746
C12 2.831 2.470 2.765
C13 1.349 0.335 1.754
C14 0.589 -0.697 1.198
H15 -4.485 -0.126 -3.391
H16 -0.649 -1.942 -3.899
H17 0.447 -2.325 -1.788
H18 -2.152 -1.205 -0.594
H19 -1.576 -3.391 -0.052
H20 -1.182 1.076 -1.067
H21 0.161 2.912 -0.085
H22 3.281 3.432 2.988
H23 3.604 1.776 2.429
H24 2.356 2.073 3.664
H25 2.048 0.107 2.543
H26 0.705 -1.706 1.570

CSCC(=O)NCS(C)(=O)=O

Relaxed:
atom x y z
C1 -1.025 -1.676 2.985
S2 -2.088 -0.494 2.136
C3 -1.840 -1.060 0.447
C4 -0.470 -0.824 -0.168
O5 -0.089 -1.489 -1.115
N6 0.269 0.175 0.378
C7 1.540 0.534 -0.161
S8 1.458 1.922 -1.297
C9 0.578 1.290 -2.689
O10 2.806 2.201 -1.694
O11 0.657 2.937 -0.675
H12 0.005 -1.583 2.649
H13 -1.077 -1.444 4.046
H14 -1.381 -2.690 2.822
H15 -2.570 -0.528 -0.166
H16 -2.053 -2.123 0.359
H17 -0.149 0.731 1.108
H18 2.225 0.876 0.615
H19 1.969 -0.311 -0.694
H20 -0.421 0.997 -2.383
H21 1.122 0.446 -3.100
H22 0.535 2.113 -3.400

27.9 kJ/mol higher:
atom x y z
C1 -1.059 -1.678 2.961
S2 -2.131 -0.503 2.152
C3 -1.889 -1.064 0.463
C4 -0.472 -0.829 -0.162
O5 -0.093 -1.498 -1.131
N6 0.280 0.173 0.366
C7 1.548 0.489 -0.150
S8 1.479 1.918 -1.261
C9 0.583 1.294 -2.713
O10 2.801 2.204 -1.677
O11 0.676 2.941 -0.679
H12 0.003 -1.580 2.632
H13 -1.062 -1.428 4.030
H14 -1.347 -2.668 2.779
H15 -2.581 -0.556 -0.151
H16 -2.080 -2.140 0.374
H17 -0.169 0.755 1.099
H18 2.222 0.873 0.624
H19 1.962 -0.305 -0.688
H20 -0.420 0.983 -2.405
H21 1.108 0.451 -3.085
H22 0.535 2.123 -3.413

O=C1CC[C@@H](S)N1

527.9 kJ/mol higher:
atom x y z
O1 2.125 -1.235 -0.565
C2 1.164 -0.962 -0.355
C3 1.116 0.365 0.650
C4 -0.444 0.411 1.058
C5 -1.083 -0.346 -0.034
S6 -1.724 0.976 -1.474
N7 -0.070 -1.156 -0.678
H8 1.771 0.259 1.492
H9 1.306 1.144 0.151
H10 -0.650 -0.105 1.754
H11 -0.743 1.479 1.208
H12 -2.129 -0.668 0.244
H13 -0.408 1.469 -1.552
H14 -0.201 -1.817 -1.377

Relaxed:
atom x y z
O1 2.183 -1.290 -0.754
C2 1.172 -0.783 -0.326
C3 1.060 0.368 0.659
C4 -0.423 0.411 1.019
C5 -1.115 -0.235 -0.192
S6 -1.689 0.954 -1.460
N7 -0.108 -1.146 -0.664
H8 1.721 0.207 1.506
H9 1.393 1.273 0.147
H10 -0.609 -0.213 1.894
H11 -0.806 1.407 1.216
H12 -2.025 -0.759 0.090
H13 -0.498 1.531 -1.660
H14 -0.255 -1.725 -1.474

CO[C@@](C)(N)C#N

27.1 kJ/mol higher:
atom x y z
C1 -1.097 -1.604 -0.217
O2 -0.700 -0.533 0.622
C3 0.204 0.390 0.040
C4 0.425 1.454 1.098
N5 1.479 -0.086 -0.302
C6 -0.435 0.994 -1.163
N7 -0.962 1.439 -2.090
H8 -1.823 -2.178 0.348
H9 -1.564 -1.236 -1.134
H10 -0.256 -2.251 -0.471
H11 0.911 0.989 1.954
H12 1.059 2.243 0.705
H13 -0.530 1.864 1.415
H14 1.923 -0.605 0.404
H15 1.374 -0.813 -1.135

Relaxed:
atom x y z
C1 -1.097 -1.604 -0.217
O2 -0.700 -0.533 0.622
C3 0.204 0.390 0.040
C4 0.425 1.454 1.098
N5 1.469 -0.152 -0.377
C6 -0.435 0.994 -1.163
N7 -0.962 1.439 -2.090
H8 -1.823 -2.178 0.348
H9 -1.564 -1.236 -1.134
H10 -0.256 -2.251 -0.471
H11 0.911 0.989 1.954
H12 1.059 2.243 0.705
H13 -0.530 1.864 1.415
H14 1.923 -0.605 0.404
H15 1.374 -0.813 -1.135

O=[N+]([O-])c1ccc(-c2cnco2)cc1

Relaxed:
atom x y z
O1 2.992 3.322 0.540
N2 3.119 2.182 0.118
O3 4.171 1.692 -0.266
C4 1.920 1.338 0.070
C5 2.035 0.038 -0.402
C6 0.902 -0.754 -0.444
C7 -0.335 -0.252 -0.019
C8 -1.515 -1.097 -0.069
C9 -1.763 -2.370 -0.471
N10 -3.108 -2.657 -0.291
C11 -3.595 -1.568 0.198
O12 -2.702 -0.570 0.366
C13 -0.417 1.061 0.453
C14 0.713 1.863 0.499
H15 2.996 -0.330 -0.726
H16 0.975 -1.769 -0.807
H17 -1.081 -3.097 -0.873
H18 -4.611 -1.363 0.483
H19 -1.368 1.451 0.782
H20 0.670 2.879 0.858

75.1 kJ/mol higher:
atom x y z
O1 2.992 3.322 0.540
N2 3.119 2.182 0.118
O3 4.171 1.692 -0.266
C4 1.920 1.338 0.070
C5 2.035 0.038 -0.402
C6 0.902 -0.754 -0.444
C7 -0.335 -0.252 -0.019
C8 -1.515 -1.097 -0.069
C9 -1.682 -2.458 -0.519
N10 -3.108 -2.657 -0.291
C11 -3.595 -1.568 0.198
O12 -2.702 -0.570 0.366
C13 -0.417 1.061 0.453
C14 0.713 1.863 0.499
H15 2.996 -0.330 -0.726
H16 0.975 -1.769 -0.807
H17 -1.081 -3.097 -0.873
H18 -4.611 -1.363 0.483
H19 -1.368 1.451 0.782
H20 0.670 2.879 0.858